# Calculated deprotonation enthalpies (gas phase, 298.15 K, ±0.5 kcal/mol)

## NNC1CNCSC1

| ion formed | atom | deprotonation enthalpy (kcal/mol) |
| --- | --- | --- |
| N[N-]C1CNCSC1 | N | 380.8 |
| [NH-]NC1CNCSC1 | N | 386.2 |

## NNC1COC(CO)C1

| ion formed | atom | deprotonation enthalpy (kcal/mol) |
| --- | --- | --- |
| NNC1COC(C[O-])C1 | O | 361.3 |
| [NH-]NC1COC(CO)C1 | N | 379.7 |